Computed conformers of CC(=O)[C@@H](CN)CBr (gas phase, atoms numbered as in the SMILES, hydrogens last, ±0.4 kJ/mol)

conformer	shape	ΔE (kJ/mol)
1	C1-C2-C4-C5 48°; C2-C4-C5-N6 58°; C4-C5-N6-H15 -170°; C2-C4-C7-Br8 176°	0.0
2	C1-C2-C4-C5 159°; C2-C4-C5-N6 71°; C4-C5-N6-H15 -76°; C2-C4-C7-Br8 169°	1.5
3	C1-C2-C4-C5 101°; C2-C4-C5-N6 66°; C4-C5-N6-H15 70°; C2-C4-C7-Br8 68°	2.3
4	C1-C2-C4-C5 -172°; C2-C4-C5-N6 -180°; C4-C5-N6-H15 157°; C2-C4-C7-Br8 -64°	2.5
5	C1-C2-C4-C5 85°; C2-C4-C5-N6 67°; C4-C5-N6-H15 -66°; C2-C4-C7-Br8 171°	3.1